# Computed reaction enthalpies from bond strengths (isolated molecules, 298.15 K, bond dissociation enthalpies in kJ/mol, ±1.9 kJ/mol)

N=CCF + [H][H] → CF + C=N: ΔH -14.3 kJ/mol
  broken: C-C in N=CCF 374.1, H-H in [H][H] 435.4
  formed: C-H in CF 422.7, C-H in C=N 401.1

C=NCS(C)(=O)=O + C → C=NC + CS(C)(=O)=O: ΔH 11.3 kJ/mol
  broken: N-C in C=NCS(C)(=O)=O 315.0, C-H in C 438.0
  formed: N-C in C=NC 304.0, C-H in CS(C)(=O)=O 437.7

CC(C)(Cl)CC(N)=O + N → NN + CC(C)(Cl)CC=O: ΔH 217.5 kJ/mol
  broken: N-C in CC(C)(Cl)CC(N)=O 414.7, N-H in N 448.6
  formed: N-N in NN 273.5, C-H in CC(C)(Cl)CC=O 372.3